# Geometry, calculated (gas phase, Å, at the energy minimum)

## N#Cc1nc(NN)cs1, C4H4N4S

13
C4H4N4S
N 0.074 4.107 1.867
C -0.060 3.027 1.471
C -0.268 1.697 1.000
N 0.627 1.029 0.316
C 0.138 -0.205 0.005
N 0.987 -1.069 -0.666
N 0.337 -2.152 -1.292
C -1.135 -0.474 0.442
S -1.741 0.872 1.296
H 1.667 -0.570 -1.223
H 0.124 -1.939 -2.259
H 0.954 -2.950 -1.262
H -1.705 -1.374 0.303

Rotational constants (GHz): 3.544, 0.867, 0.702

## N#Cc1nc(Nc2cccnc2)c(OCC[N+](=O)[O-])[nH]1, C11H10N6O3

30
C11H10N6O3
N 0.479 3.340 4.680
C 0.445 2.653 3.748
C 0.362 1.826 2.595
N 1.241 0.907 2.240
C 0.760 0.369 1.083
N 1.404 -0.703 0.469
C 1.788 -0.706 -0.880
C 2.528 -1.783 -1.368
C 2.883 -1.801 -2.704
C 2.478 -0.751 -3.523
N 1.768 0.282 -3.073
C 1.435 0.303 -1.780
C -0.435 0.970 0.749
O -1.290 0.825 -0.284
C -1.827 -0.493 -0.414
C -2.734 -0.821 0.753
N -3.814 0.206 0.815
O -3.690 1.105 1.636
O -4.725 0.101 0.012
N -0.667 1.911 1.711
H 2.068 -1.140 1.088
H 2.816 -2.587 -0.703
H 3.462 -2.618 -3.110
H 2.736 -0.736 -4.573
H 0.868 1.161 -1.450
H -2.384 -0.486 -1.346
H -1.026 -1.232 -0.467
H -2.207 -0.781 1.702
H -3.215 -1.783 0.606
H -1.507 2.462 1.789

Rotational constants (GHz): 0.433, 0.242, 0.171

## N#Cc1nc(O)c2cc(C#C/C=N/O)sc2n1, C10H4N4O2S

21
C10H4N4O2S
N 0.483 -6.547 0.722
C 0.332 -5.429 0.468
C 0.140 -4.033 0.139
N -0.446 -3.797 -1.051
C -0.632 -2.536 -1.380
O -1.209 -2.256 -2.548
C -0.242 -1.481 -0.539
C -0.333 -0.069 -0.671
C 0.188 0.569 0.422
C 0.271 1.959 0.643
C 0.346 3.152 0.838
C 0.461 4.539 1.114
N 0.039 5.386 0.248
O 0.247 6.678 0.713
S 0.798 -0.531 1.633
C 0.352 -1.884 0.664
N 0.557 -3.154 1.033
H -1.402 -3.100 -2.976
H -0.754 0.448 -1.517
H 0.903 4.866 2.050
H -0.099 7.219 -0.001

Rotational constants (GHz): 1.419, 0.152, 0.137